Reaction enthalpies from bond strengths, calculated (gas phase, 298.15 K, bond dissociation enthalpies in kcal/mol, ±0.5 kcal/mol):

COCC(CC=O)SC + Cl (hydrogen chloride) -> COC(Cl)C(CC=O)SC + [H][H] (hydrogen)
Broken: C-H in COCC(CC=O)SC 94.1, Cl-H in Cl (hydrogen chloride) 103.0
Formed: C-Cl in COC(Cl)C(CC=O)SC 82.7, H-H in [H][H] (hydrogen) 104.1
ΔH = 197.1 - 186.8 = 10.3 kcal/mol

CS(=O)(=O)CCCC=O + OO (hydrogen peroxide) -> O=CCO + CS(=O)(=O)CCO
Broken: C-C in CS(=O)(=O)CCCC=O 83.1, O-O in OO (hydrogen peroxide) 50.1
Formed: C-O in O=CCO 88.3, C-O in CS(=O)(=O)CCO 94.8
ΔH = 133.2 - 183.1 = -49.9 kcal/mol

N#CCCC(F)CC=O + O (water) -> N#CCCC(O)CC=O + F (hydrogen fluoride)
Broken: C-F in N#CCCC(F)CC=O 114.1, O-H in O (water) 118.6
Formed: C-O in N#CCCC(O)CC=O 98.0, F-H in F (hydrogen fluoride) 136.3
ΔH = 232.7 - 234.3 = -1.6 kcal/mol

N#CCCCCC=O + C (methane) -> CC(=O)CCCCC#N + [H][H] (hydrogen)
Broken: C-H in N#CCCCCC=O 89.7, C-H in C (methane) 104.7
Formed: C-C in CC(=O)CCCCC#N 85.5, H-H in [H][H] (hydrogen) 104.1
ΔH = 194.4 - 189.6 = 4.8 kcal/mol